**Conformers of C=CCC1=CCC[C@@H]1S(C)(=O)=O, computed (gas phase, atoms numbered as in the SMILES, hydrogens last, ±0.004 eV)**

conformer  shape                                                    relative energy (eV)
1          C1-C2-C3-C4 -108°; C2-C3-C4-C5 -117°; C7-C8-S9-C10 -60°  0.000
2          C1-C2-C3-C4 118°; C2-C3-C4-C5 -10°; C7-C8-S9-C10 -58°    0.027
3          C1-C2-C3-C4 14°; C2-C3-C4-C5 -108°; C7-C8-S9-C10 -57°    0.030
4          C1-C2-C3-C4 -117°; C2-C3-C4-C5 11°; C7-C8-S9-C10 -57°    0.033
5          C1-C2-C3-C4 15°; C2-C3-C4-C5 -112°; C7-C8-S9-C10 73°     0.046